Conformers (computed, gas phase, atoms numbered as in the SMILES, hydrogens last, ±0.4 kJ/mol)

O=C(C[SiH3])C[C@@H](O)c1ccco1:

{"conformer": "1", "shape": "O1-C2-C3-Si4 -96°; O1-C2-C5-C6 27°; C2-C5-C6-O7 -63°; C5-C6-O7-H21 55°; C5-C6-C8-C9 -135°; hydrogen bond O7-H···O1 1.99 Å", "energy_above_the_lowest_kj_per_mol": 0.0}
{"conformer": "2", "shape": "O1-C2-C3-Si4 102°; O1-C2-C5-C6 43°; C2-C5-C6-O7 -65°; C5-C6-O7-H21 48°; C5-C6-C8-C9 -135°; hydrogen bond O7-H···O1 1.98 Å", "energy_above_the_lowest_kj_per_mol": 4.3}
{"conformer": "3", "shape": "O1-C2-C3-Si4 -5°; O1-C2-C5-C6 -5°; C2-C5-C6-O7 63°; C5-C6-O7-H21 -65°; C5-C6-C8-C9 -120°; hydrogen bond O7-H···O1 2.11 Å", "energy_above_the_lowest_kj_per_mol": 6.6}
{"conformer": "4", "shape": "O1-C2-C3-Si4 10°; O1-C2-C5-C6 29°; C2-C5-C6-O7 -63°; C5-C6-O7-H21 54°; C5-C6-C8-C9 -138°; hydrogen bond O7-H···O1 2.01 Å", "energy_above_the_lowest_kj_per_mol": 7.7}
{"conformer": "5", "shape": "O1-C2-C3-Si4 99°; O1-C2-C5-C6 51°; C2-C5-C6-O7 -59°; C5-C6-O7-H21 41°; C5-C6-C8-C9 132°; hydrogen bond O7-H···O1 1.94 Å", "energy_above_the_lowest_kj_per_mol": 9.0}

O=C(Cc1ccc(Cl)cc1)C[C@@H](O)C(F)F:

{"conformer": "1", "shape": "O1-C2-C3-C4 116°; C2-C3-C4-C5 -67°; O1-C2-C11-C12 52°; C2-C11-C12-O13 -54°; C11-C12-O13-H26 32°; hydrogen bond O13-H···O1 1.91 Å", "energy_above_the_lowest_kj_per_mol": 0.0}
{"conformer": "2", "shape": "O1-C2-C3-C4 120°; C2-C3-C4-C5 -66°; O1-C2-C11-C12 50°; C2-C11-C12-O13 -54°; C11-C12-O13-H26 33°; hydrogen bond O13-H···O1 1.91 Å", "energy_above_the_lowest_kj_per_mol": 0.1}
{"conformer": "3", "shape": "O1-C2-C3-C4 -110°; C2-C3-C4-C5 67°; O1-C2-C11-C12 29°; C2-C11-C12-O13 -50°; C11-C12-O13-H26 43°; hydrogen bond O13-H···O1 1.90 Å", "energy_above_the_lowest_kj_per_mol": 1.5}
{"conformer": "4", "shape": "O1-C2-C3-C4 -6°; C2-C3-C4-C5 -84°; O1-C2-C11-C12 53°; C2-C11-C12-O13 -55°; C11-C12-O13-H26 33°; hydrogen bond O13-H···O1 1.92 Å", "energy_above_the_lowest_kj_per_mol": 2.4}
{"conformer": "5", "shape": "O1-C2-C3-C4 118°; C2-C3-C4-C5 -71°; O1-C2-C11-C12 14°; C2-C11-C12-O13 -61°; C11-C12-O13-H26 55°; hydrogen bond O13-H···O1 2.06 Å", "energy_above_the_lowest_kj_per_mol": 4.4}